**Reaction enthalpies from bond strengths (computed, gas phase, 298.15 K, bond dissociation enthalpies in kJ/mol, machine-learned potential, ±2 kJ/mol)**

CN1CCN(CO)CC1 + S -> CS + OCN1CCNCC1
Broken: C-N in CN1CCN(CO)CC1 339.3, S-H in S 380.5
Formed: C-S in CS 311.1, N-H in OCN1CCNCC1 399.8
ΔH = 719.8 - 710.9 = 8.9 kJ/mol